Bonds broken and formed, calculated (isolated molecules, 298.15 K, bond dissociation enthalpies in kJ/mol, from a machine-learned potential, ±2 kJ/mol)

COC(=O)COCC=O + ClCl -> COC(=O)COCCl + O=CCl
Broken: C-C in COC(=O)COCC=O 332.4, Cl-Cl in ClCl 242.0
Formed: C-Cl in COC(=O)COCCl 353.9, C-Cl in O=CCl 347.1
ΔH = 574.4 - 701.0 = -126.6 kJ/mol

COc1ccccc1 + Br -> COc1ccccc1Br + [H][H]
Broken: C-H in COc1ccccc1 470.7, Br-H in Br 364.7
Formed: C-Br in COc1ccccc1Br 337.1, H-H in [H][H] 435.4
ΔH = 835.4 - 772.5 = 62.9 kJ/mol